**Vibrations of CCCS(=O)(=O)NCCc1ccccc1, C11H17NO2S, computed (isolated molecules, harmonic)**

Frequencies (harmonic, cm-1): 19, 54, 58, 82, 114, 128, 137, 163, 207, 248, 277, 301, 316, 340, 353, 378, 401, 412, 492, 496, 550, 570, 585, 628, 711, 744, 749, 762, 783, 855, 862, 872, 905, 928, 946, 977, 989, 1007, 1019, 1050, 1051, 1063, 1087, 1111, 1118, 1127, 1173, 1173, 1200, 1221, 1233, 1251, 1274, 1285, 1329, 1331, 1357, 1371, 1384, 1390, 1404, 1416, 1450, 1456, 1485, 1492, 1503, 1504, 1508, 1517, 1534, 1632, 1654, 3037, 3039, 3050, 3058, 3060, 3086, 3095, 3113, 3120, 3123, 3125, 3170, 3172, 3186, 3195, 3207, 3605
Zero-point energy: 711.7 kJ/mol
Entropy at 298.15 K (vibrations below 60 cm^-1 counted as 60): 516.4 J/(mol K)
Rotational constants (GHz): 0.720, 0.469, 0.358